**Reaction thermochemistry, calculated (gas phase, 298.15 K, ±0.02 to 0.05 eV)**

reaction	type	reaction enthalpy (eV)
CC(OCOC(=O)n1nc(C(F)(F)F)nc1Cl)SCB(O)O + hydrogen peroxide, OO → CC(OCOC(=O)n1nc(C(F)(F)F)nc1Cl)S(=O)CB(O)O + water, O	oxidation of the sulfur atom with hydrogen peroxide	-2.346
CC(OCOC(=O)n1nc(C(F)(F)F)nc1Cl)SCB(O)O + methane, C → ethane, CC + O=C(OCOCSCB(O)O)n1nc(C(F)(F)F)nc1Cl	exchange of groups with methane	0.331
CNC(=O)C(N)c1ccncc1 + nitric acid, O[N+](=O)[O-] → CNC(=O)C(N)c1ccnc([N+](=O)[O-])c1 + water, O	nitration of the aromatic ring with nitric acid	-1.232
CNC(=O)C(N)c1ccncc1 + methane, C → N-methylacetamide, CNC(C)=O + NCc1ccncc1	exchange of groups with methane	0.274
CSc1nnsn1 + hydrogen peroxide, OO → CS(=O)c1nnsn1 + water, O	oxidation of the sulfur atom with hydrogen peroxide	-1.836
CSc1nnsn1 + chlorine, ClCl → ClCSc1nnsn1 + hydrogen chloride, Cl	chlorination of a saturated carbon	-1.051
O=C(NC1(F)CCCO1)c1nc(B(O)O)oc1NCB(O)O + chlorine, ClCl → O=C(NC1(F)CCC(Cl)O1)c1nc(B(O)O)oc1NCB(O)O + hydrogen chloride, Cl	chlorination of a saturated carbon	-1.354